**Bond dissociation enthalpies (calculated, isolated molecules, 298.15 K, some bonds left out, ±1.7 kJ/mol)**

CBOC(C)=O

bond: radicals formed | bond dissociation enthalpy (kJ/mol)
C-O: CB[O] + C[C]=O | 366.4
C-H: [CH2]BOC(C)=O + [H] | 405.2
C-H: [CH2]C(=O)OBC + [H] | 410.1
B-H: C[B]OC(C)=O + [H] | 443.8
C-B: [CH3] + [BH]OC(C)=O | 447.3
B-O: [BH]C + CC([O])=O | 569.8

CBOc1ccccc1

C-O: CB[O] + [c]1ccccc1 | 399.4
C-H: [CH2]BOc1ccccc1 + [H] | 405.9
B-H: C[B]Oc1ccccc1 + [H] | 439.1
C-B: [CH3] + [BH]Oc1ccccc1 | 441.2
C-H: CBOc1c[c]ccc1 + [H] | 471.6
C-H: CBOc1cc[c]cc1 + [H] | 474.9
C-H: CBOc1[c]cccc1 + [H] | 476.6
B-O: [BH]C + [O]c1ccccc1 | 503.8

CBP(C)C

C-P: CB[P]C + [CH3] | 311.5
B-P: [BH]C + C[P]C | 356.5
C-H: [CH2]P(C)BC + [H] | 378.9
C-H: [CH2]BP(C)C + [H] | 384.5
C-B: [CH3] + [BH]P(C)C | 415.8
B-H: C[B]P(C)C + [H] | 423.8

CBS

S-H: CB[S] + [H] | 356.7
C-H: [CH2]BS + [H] | 399.8
C-B: [CH3] + [BH]S | 430.5
B-H: C[B]S + [H] | 433.3
B-S: [BH]C + [SH] | 467.8

CBS(C)(=O)=O

B-S: [BH]C + C[S](=O)=O | 337.1
C-H: [CH2]BS(C)(=O)=O + [H] | 396.8
C-H: [CH2]S(=O)(=O)BC + [H] | 435.2
B-H: C[B]S(C)(=O)=O + [H] | 435.8

CBSC

C-S: CB[S] + [CH3] | 295.6
C-H: [CH2]BSC + [H] | 398.4
C-H: [CH2]SBC + [H] | 399.4
C-B: [CH3] + [BH]SC | 425.2
B-H: C[B]SC + [H] | 430.0
B-S: [BH]C + C[S] | 455.8

CB[N+](=O)[O-]

B-N: [BH]C + O=[N+][O-] | 360.7
C-H: [CH2]B[N+](=O)[O-] + [H] | 400.0

CB[SiH3]

Si-H: CB[SiH2] + [H] | 338.3
B-Si: [BH]C + [SiH3] | 356.0
C-H: [CH2]B[SiH3] + [H] | 391.1
B-H: C[B][SiH3] + [H] | 417.3